## Proton affinities, computed (gas phase, 298.15 K, ±0.4 kcal/mol)

### BCS(C)=O

ion formed: atom; proton affinity (kcal/mol)
BCS(C)=[OH+]: O; 212.9

### BCSC

BC[SH+]C: S; 200.3